# Computed acidities (gas phase, 298.15 K, ±2 kJ/mol)

## CC(=O)Nc1ccc(O)cc1

ion formed,atom,deprotonation enthalpy (kJ/mol)
CC(=O)[N-]c1ccc(O)cc1,N,1460.7
[CH2-]C(=O)Nc1ccc(O)cc1,C,1542.2

## CC(=O)Nc1ccc(OC(C)=O)cc1

ion formed,atom,deprotonation enthalpy (kJ/mol)
CC(=O)[N-]c1ccc(OC(C)=O)cc1,N,1441.3
[CH2-]C(=O)Oc1ccc(NC(C)=O)cc1,C,1497.2
[CH2-]C(=O)Nc1ccc(OC(C)=O)cc1,C,1525.4

## CC(=O)Nc1ccc([N+](=O)[O-])cc1

ion formed,atom,deprotonation enthalpy (kJ/mol)
CC(=O)[N-]c1ccc([N+](=O)[O-])cc1,N,1398.5
[CH2-]C(=O)Nc1ccc([N+](=O)[O-])cc1,C,1480.9

## CC(=O)Oc1ccc(Br)cc1

ion formed,atom,deprotonation enthalpy (kJ/mol)
[CH2-]C(=O)Oc1ccc(Br)cc1,C,1495.5

## CC(=O)Oc1ccc(C#N)cc1

ion formed,atom,deprotonation enthalpy (kJ/mol)
[CH2-]C(=O)Oc1ccc(C#N)cc1,C,1468.7

## CC(=O)Oc1ccc(C(=O)N=[N+]=[N-])cc1

ion formed,atom,deprotonation enthalpy (kJ/mol)
[CH2-]C(=O)Oc1ccc(C(=O)N=[N+]=[N-])cc1,C,1473.5

## CC(=O)Oc1ccc(C(C)C)cc1

ion formed,atom,deprotonation enthalpy (kJ/mol)
[CH2-]C(=O)Oc1ccc(C(C)C)cc1,C,1517.5

## CC(=O)Oc1ccc(C(N)=O)cc1

ion formed,atom,deprotonation enthalpy (kJ/mol)
CC(=O)Oc1ccc(C([NH-])=O)cc1,N,1467.9
[CH2-]C(=O)Oc1ccc(C(N)=O)cc1,C,1488.7